Computed reaction thermochemistry (gas phase, 298.15 K, machine-learned potential, ±0.7 kcal/mol):

reaction: reaction enthalpy (kcal/mol), Gibbs energy of reaction (kcal/mol)
CCC(O)(CC(=O)O)OC -> CCC(C)(O)OC + O=C=O: -5.2, -16.2
N#Cc1cnc(C2CC2)cn1 + ClCl -> N#Cc1cnc(C2CC2Cl)cn1 + Cl: -27.2, -26.7
CN(C)C(=O)Cc1ccc([N+](=O)[O-])cc1 + O[N+](=O)[O-] -> CN(C)C(=O)Cc1ccc([N+](=O)[O-])c([N+](=O)[O-])c1 + O: -19.3, -17.6
Nc1cccc(NCF)c1 + ClCl -> Nc1cccc(NC(F)Cl)c1 + Cl: -29.0, -28.3
c1ccc(-c2cc(C3CC3)n[nH]2)cc1 + [H][H] -> CC(C)c1cc(-c2ccccc2)[nH]n1: -36.9, -29.1
C=C(C#N)COC=CO + Cl -> N#CC(CCl)COC=CO: -12.5, -1.6
C=Cc1ccc(S)nc1 + O[N+](=O)[O-] -> C=Cc1cnc(S)cc1[N+](=O)[O-] + O: -24.2, -22.5
COCN=CCOC(C)=O + ClCl -> CC(=O)OCC=NCOCCl + Cl: -30.9, -30.8
C#CC=C(Br)C1CC1 + Br -> C#CC(Br)C(Br)C1CC1: -11.7, -0.7
COC(=O)C(O)(C#N)CCl + ClCl -> COC(=O)C(O)(C#N)C(Cl)Cl + Cl: -23.2, -22.5
COC1COC(S)C1 + ClCl -> COC1COC(S)C1Cl + Cl: -28.9, -28.2